Isomers (calculated, isolated molecules, 298.15 K)

**C19H32N4S (±4 kJ/mol)**

isomer	relative enthalpy (kJ/mol)
C[C@H](c1cc([C@@H](N)N(C)C)ccc1N)[C@H]1CCN[C@H]2CCCS[C@H]12	0
CC[C@H]1N[C@H](S)C[C@H]1C/N=C/c1ncc(N(C)C)cc1C(C)(C)C	116

**C4H6N2O2S (±1.7 kJ/mol)**

isomer	relative enthalpy (kJ/mol)
CS[C@H]1NC(=O)NC1=O	0
CS(=O)(=O)c1cnc[nH]1	156
CS(=O)(=O)c1c[nH]cn1	162
CS(=O)(=O)c1ncc[nH]1	165
CS(=O)(=O)c1ccn[nH]1	207
CS(=O)(=O)c1cc[nH]n1	208
C[S@](=O)c1cc(O)[nH]n1	257
C[S@](=O)c1cc(N)no1	333

**C8H7BrO3 (±2 kJ/mol)**

isomer	relative enthalpy (kJ/mol)
O=C(O)c1cc(Br)cc(CO)c1	0
O=C(O)c1cccc(OCBr)c1	18
O=C(OCBr)c1cccc(O)c1	30

**C5H7BrClF2N7O2 (±1.2 kJ/mol)**

isomer	relative enthalpy (kJ/mol)
NNC(F)(F)N(C[C@](Cl)(Br)/C=N/O)c1nnon1	0
NNC(F)(F)N(C[C@](Cl)(Br)/C=N\O)c1nnon1	19